# Calculated enthalpies of homolysis (gas phase, 298.15 K, from a machine-learned potential, ±0.5 kcal/mol)

## CC(CO)CCCN

bond  radicals formed        enthalpy of homolysis (kcal/mol)
O-H   CC(C[O])CCCN + [H]     104.7
C-H   [CH2]C(CO)CCCN + [H]   101.4
N-H   CC(CO)CCC[NH] + [H]    99.9
C-H   CC(CO)C[CH]CN + [H]    98.9
C-H   CC([CH]CCN)CO + [H]    95.8
C-O   [CH2]C(C)CCCN + [OH]   94.6
C-H   C[C](CO)CCCN + [H]     92.9
C-H   CC(CO)CC[CH]N + [H]    92.1
C-H   CC([CH]O)CCCN + [H]    91.9
C-C   [CH2]C(C)CO + [CH2]CN  88.8
C-C   C[CH]CO + [CH2]CCN     87.7
C-N   [CH2]CCC(C)CO + [NH2]  85.7
C-C   C[CH]CCCN + [CH2]O     85.0
C-C   [CH3] + NCCC[CH]CO     84.9
C-C   [CH2]CC(C)CO + [CH2]N  81.9

## CC(CO)CCCO

bond  radicals formed        enthalpy of homolysis (kcal/mol)
O-H   CC(CO)CCC[O] + [H]     105.2
O-H   CC(C[O])CCCO + [H]     104.9
C-H   [CH2]C(CO)CCCO + [H]   101.2
C-H   CC(CO)C[CH]CO + [H]    96.6
C-H   CC(CO)CC[CH]O + [H]    95.8
C-H   CC([CH]CCO)CO + [H]    95.6
C-H   C[C](CO)CCCO + [H]     95.4
C-O   [CH2]C(C)CCCO + [OH]   94.8
C-O   [CH2]CCC(C)CO + [OH]   94.6
C-H   CC([CH]O)CCCO + [H]    92.6
C-C   [CH2]C(C)CO + [CH2]CO  89.1
C-C   C[CH]CO + [CH2]CCO     88.2
C-C   [CH3] + OC[CH]CCCO     87.1
C-C   [CH2]CC(C)CO + [CH2]O  86.6
C-C   C[CH]CCCO + [CH2]O     85.2

## CC(CO)CCF

bond  radicals formed       enthalpy of homolysis (kcal/mol)
C-F   [CH2]CC(C)CO + [F]    113.8
O-H   CC(C[O])CCF + [H]     105.0
C-H   [CH2]C(CO)CCF + [H]   101.4
C-H   CC(CO)C[CH]F + [H]    99.7
C-H   CC([CH]CF)CO + [H]    98.3
C-H   C[C](CO)CCF + [H]     96.2
C-H   CC([CH]O)CCF + [H]    95.0
C-O   [CH2]C(C)CCF + [OH]   95.0
C-C   [CH2]C(C)CO + [CH2]F  92.1
C-C   C[CH]CO + [CH2]CF     89.5
C-C   [CH3] + OC[CH]CCF     88.3
C-C   C[CH]CCF + [CH2]O     85.6

## CC(CO)CCN(C)C

bond  radicals formed           enthalpy of homolysis (kcal/mol)
O-H   CC(C[O])CCN(C)C + [H]     108.1
C-H   [CH2]C(CO)CCN(C)C + [H]   101.5
C-O   [CH2]C(C)CCN(C)C + [OH]   98.0
C-H   CC([CH]CN(C)C)CO + [H]    97.5
C-H   C[C](CO)CCN(C)C + [H]     95.9
C-H   [CH2]N(C)CCC(C)CO + [H]   94.8
C-H   CC([CH]O)CCN(C)C + [H]    93.9
C-H   CC(CO)C[CH]N(C)C + [H]    93.4
C-C   C[CH]CO + [CH2]CN(C)C     91.3
C-C   C[CH]CCN(C)C + [CH2]O     88.6
C-C   [CH3] + CN(C)CC[CH]CO     88.0
C-C   [CH2]C(C)CO + [CH2]N(C)C  84.2
C-N   [CH2]CC(C)CO + C[N]C      83.0
C-N   C[N]CCC(C)CO + [CH3]      79.9

## CC(CO)CC[N+](=O)[O-]

bond  radicals formed                  enthalpy of homolysis (kcal/mol)
O-H   CC(C[O])CC[N+](=O)[O-] + [H]     105.1
C-H   [CH2]C(CO)CC[N+](=O)[O-] + [H]   102.2
C-H   CC([CH]C[N+](=O)[O-])CO + [H]    98.8
C-H   C[C](CO)CC[N+](=O)[O-] + [H]     96.8
C-H   CC(CO)C[CH][N+](=O)[O-] + [H]    95.6
C-H   CC([CH]O)CC[N+](=O)[O-] + [H]    95.3
C-O   [CH2]C(C)CC[N+](=O)[O-] + [OH]   95.0
C-C   [CH2]C(C)CO + [CH2][N+](=O)[O-]  91.5
C-C   C[CH]CO + [CH2]C[N+](=O)[O-]     90.6
C-C   [CH3] + O=[N+]([O-])CC[CH]CO     88.5
C-C   C[CH]CC[N+](=O)[O-] + [CH2]O     86.1
C-N   [CH2]CC(C)CO + O=[N+][O-]        63.4

## CC(Cl)CCBr

bond  radicals formed        enthalpy of homolysis (kcal/mol)
C-H   [CH2]C(Cl)CCBr + [H]   101.8
C-H   CC(Cl)C[CH]Br + [H]    99.3
C-H   CC(Cl)[CH]CBr + [H]    97.3
C-H   C[C](Cl)CCBr + [H]     97.2
C-C   [CH2]C(C)Cl + [CH2]Br  90.2
C-C   [CH3] + Cl[CH]CCBr     89.6
C-C   C[CH]Cl + [CH2]CBr     86.5
C-Cl  C[CH]CCBr + [Cl]       86.0
C-Br  [CH2]CC(C)Cl + [Br]    71.7

## CC(Cl)CCC(=O)O

bond  radicals formed            enthalpy of homolysis (kcal/mol)
O-H   CC(Cl)CCC([O])=O + [H]     110.4
C-O   CC(Cl)CC[C]=O + [OH]       110.0
C-H   [CH2]C(Cl)CCC(=O)O + [H]   101.8
C-H   CC(Cl)[CH]CC(=O)O + [H]    99.9
C-H   C[C](Cl)CCC(=O)O + [H]     97.4
C-H   CC(Cl)C[CH]C(=O)O + [H]    95.1
C-C   [CH2]CC(C)Cl + O=[C]O      94.1
C-C   [CH3] + O=C(O)CC[CH]Cl     89.5
C-C   C[CH]Cl + [CH2]CC(=O)O     89.1
C-C   [CH2]C(C)Cl + [CH2]C(=O)O  87.0
C-Cl  C[CH]CCC(=O)O + [Cl]       86.4

## CC(Cl)CCC(C)(C)C

bond  radicals formed              enthalpy of homolysis (kcal/mol)
C-H   [CH2]C(C)(C)CCC(C)Cl + [H]   101.8
C-H   [CH2]C(Cl)CCC(C)(C)C + [H]   101.6
C-H   CC(Cl)C[CH]C(C)(C)C + [H]    99.5
C-H   CC(Cl)[CH]CC(C)(C)C + [H]    97.4
C-H   C[C](Cl)CCC(C)(C)C + [H]     96.4
C-C   [CH2]C(C)Cl + [CH2]C(C)(C)C  89.0
C-C   [CH3] + CC(C)(C)CC[CH]Cl     88.9
C-C   C[CH]Cl + [CH2]CC(C)(C)C     87.6
C-C   C[C](C)CCC(C)Cl + [CH3]      86.6
C-C   [CH2]CC(C)Cl + C[C](C)C      86.1
C-Cl  C[CH]CCC(C)(C)C + [Cl]       85.8